Conformers, computed (isolated molecules, atoms numbered as in the SMILES, hydrogens last, machine-learned potential, ±0.004 eV):

**COC(=O)CC(F)(OC)OC**

conformer: shape | relative energy (eV)
1: C1-O2-C3-O4 2°; O2-C3-C5-C6 100°; C3-C5-C6-F7 175°; C5-C6-O8-C9 178°; C5-C6-O10-C11 56° | 0.000
2: C1-O2-C3-O4 3°; O2-C3-C5-C6 87°; C3-C5-C6-F7 -68°; C5-C6-O8-C9 60°; C5-C6-O10-C11 178° | 0.034
3: C1-O2-C3-O4 -3°; O2-C3-C5-C6 -88°; C3-C5-C6-F7 -62°; C5-C6-O8-C9 174°; C5-C6-O10-C11 65° | 0.070
4: C1-O2-C3-O4 -3°; O2-C3-C5-C6 -96°; C3-C5-C6-F7 25°; C5-C6-O8-C9 176°; C5-C6-O10-C11 62° | 0.075
5: C1-O2-C3-O4 -3°; O2-C3-C5-C6 -100°; C3-C5-C6-F7 149°; C5-C6-O8-C9 64°; C5-C6-O10-C11 175° | 0.099

**C=C/C(CC(N)=O)=N/C**

1: C1-C2-C3-C4 3°; C2-C3-C4-C5 -76°; C3-C4-C5-N6 -34°; C4-C5-N6-H15 18° | 0.000
2: C1-C2-C3-C4 6°; C2-C3-C4-C5 -86°; C3-C4-C5-N6 140°; C4-C5-N6-H15 6° | 0.070
3: C1-C2-C3-C4 6°; C2-C3-C4-C5 -104°; C3-C4-C5-N6 -163°; C4-C5-N6-H15 -173° | 0.099
4: C1-C2-C3-C4 179°; C2-C3-C4-C5 -89°; C3-C4-C5-N6 -9°; C4-C5-N6-H15 3° | 0.108

19
C=C/C(CC(N)=O)=N/C conformer 1, 0.000 eV
C -2.4765 -0.2126 0.8230
C -1.5136 -1.0643 0.4560
C -0.0883 -0.7231 0.3543
C 0.3357 0.6683 0.7534
C 0.0104 1.7391 -0.2817
N 0.0942 1.3423 -1.5802
O -0.2425 2.8815 0.0416
N 0.6855 -1.6337 -0.1097
C 2.1082 -1.3563 -0.2475
H -3.5078 -0.5308 0.8573
H -2.2717 0.8154 1.0895
H -1.7486 -2.0848 0.1830
H -0.1518 0.9732 1.6755
H 1.4102 0.7081 0.9241
H 0.0904 0.3669 -1.8168
H -0.1978 2.0040 -2.2768
H 2.5804 -1.2552 0.7319
H 2.5746 -2.1921 -0.7599
H 2.3090 -0.4460 -0.8169

19
C=C/C(CC(N)=O)=N/C conformer 2, 0.070 eV
C 2.4332 -0.8759 0.2034
C 1.9721 0.3506 -0.0603
C 0.5725 0.7783 0.0555
C -0.4305 -0.1951 0.6327
C -0.9988 -1.1161 -0.4357
N -1.1699 -2.4101 -0.0517
O -1.2916 -0.7213 -1.5448
N 0.3000 1.9543 -0.3624
C -1.0786 2.4152 -0.3335
H 3.4768 -1.1145 0.0646
H 1.7909 -1.6770 0.5421
H 2.6367 1.1225 -0.4252
H 0.0253 -0.7688 1.4385
H -1.2731 0.3521 1.0545
H -1.0218 -2.7017 0.8941
H -1.6381 -3.0304 -0.6868
H -1.4656 2.4591 0.6882
H -1.1184 3.4175 -0.7491
H -1.7211 1.7612 -0.9242

19
C=C/C(CC(N)=O)=N/C conformer 3, 0.099 eV
C 0.0051 2.7212 -0.9435
C 0.9586 1.7895 -0.8530
C 0.7593 0.3773 -0.5093
C -0.6408 -0.1660 -0.3616
C -1.0348 -0.3661 1.0942
N -2.1141 -1.1757 1.2773
O -0.4460 0.1516 2.0186
N 1.8196 -0.3204 -0.3491
C 1.6930 -1.7071 0.0560
H -1.0397 2.5089 -0.7678
H 0.2592 3.7436 -1.1797
H 1.9964 2.0539 -1.0080
H -0.7274 -1.1158 -0.8915
H -1.3672 0.5102 -0.8107
H -2.4899 -1.2558 2.2042
H -2.6435 -1.5286 0.5044
H 0.9562 -2.2622 -0.5320
H 1.4000 -1.7617 1.1067
H 2.6560 -2.1965 -0.0552

19
C=C/C(CC(N)=O)=N/C conformer 4, 0.108 eV
C 0.1454 -0.0244 2.8931
C -0.1257 0.6319 1.7627
C 0.4143 0.2494 0.4377
C -0.0214 1.1060 -0.7238
C -1.3152 0.6679 -1.4085
N -1.8210 -0.5306 -1.0276
O -1.8360 1.3633 -2.2564
N 1.1635 -0.7826 0.3459
C 1.6817 -1.1573 -0.9609
H 0.7955 -0.8874 2.8811
H -0.2743 0.2969 3.8346
H -0.7754 1.4985 1.7837
H -0.1885 2.1322 -0.4015
H 0.7390 1.1365 -1.5024
H -1.3990 -1.0810 -0.3034
H -2.6774 -0.8357 -1.4516
H 2.4383 -0.4434 -1.2938
H 0.9036 -1.2077 -1.7258
H 2.1525 -2.1326 -0.8833

**C=C/C(CC(N)=O)=N\C**

1: C1-C2-C3-C4 12°; C2-C3-C4-C5 -85°; C3-C4-C5-N6 -63°; C4-C5-N6-H15 11° | 0.000
2: C1-C2-C3-C4 -130°; C2-C3-C4-C5 107°; C3-C4-C5-N6 58°; C4-C5-N6-H15 -174°; hydrogen bond N6-H···N8 2.20 Å | 0.128

19
C=C/C(CC(N)=O)=N\C conformer 1, 0.000 eV
C -0.9965 0.7745 -1.9927
C -1.1141 0.8314 -0.6605
C -0.0088 0.5426 0.2660
C 1.3876 0.4361 -0.2973
C 1.6649 -0.9614 -0.8329
N 1.6156 -1.9273 0.1175
O 1.9214 -1.1814 -2.0012
N -0.1398 0.3163 1.5202
C -1.4715 0.3503 2.1111
H -1.8499 0.9691 -2.6260
H -0.0670 0.5104 -2.4786
H -2.0746 1.0703 -0.2251
H 2.0828 0.6441 0.5136
H 1.5548 1.1374 -1.1086
H 1.2558 -1.7069 1.0297
H 1.6903 -2.8845 -0.1730
H -1.9024 1.3521 2.0626
H -1.3922 0.0691 3.1569
H -2.1565 -0.3421 1.6183

19
C=C/C(CC(N)=O)=N\C conformer 2, 0.128 eV
C 1.2836 -2.0626 0.0351
C 0.2579 -1.5164 0.6901
C -0.4339 -0.2716 0.2817
C -0.6061 0.7568 1.3805
C 0.3219 1.9565 1.2183
N 0.1789 2.6093 0.0392
O 1.0836 2.3078 2.0979
N -0.8745 0.0310 -0.8778
C -0.7828 -0.8980 -1.9888
H 1.7864 -2.9375 0.4206
H 1.6630 -1.6332 -0.8812
H -0.0589 -1.9430 1.6349
H -0.3968 0.3310 2.3570
H -1.6328 1.1217 1.3586
H 0.8264 3.3477 -0.1665
H -0.3312 2.1570 -0.7031
H 0.0540 -0.6154 -2.6289
H -1.6895 -0.8042 -2.5818
H -0.6492 -1.9368 -1.6857

**CN(OC(=O)O)c1ccccc1**

1: C1-N2-O3-C4 -126°; N2-O3-C4-O5 -178°; O3-C4-O6-H16 0°; C1-N2-C7-C8 69° | 0.000
2: C1-N2-O3-C4 93°; N2-O3-C4-O5 -7°; O3-C4-O6-H16 178°; C1-N2-C7-C8 -59° | 0.086
3: C1-N2-O3-C4 -90°; N2-O3-C4-O5 6°; O3-C4-O6-H16 2°; C1-N2-C7-C8 -166° | 0.144
4: C1-N2-O3-C4 69°; N2-O3-C4-O5 -1°; O3-C4-O6-H16 0°; C1-N2-C7-C8 17° | 0.164
5: C1-N2-O3-C4 -107°; N2-O3-C4-O5 -175°; O3-C4-O6-H16 180°; C1-N2-C7-C8 37° | 0.170